**Computed geometry and vibrations (isolated molecules, Å, at the energy minimum)**

**CS[C@H]1CC[C@H](C(C)(C)C)C[C@H]1C(F)(F)F, C12H21F3S**

Vibrational wavenumbers, cm⁻¹: 18, 34, 68, 72, 97, 131, 155, 181, 208, 213, 236, 248, 262, 265, 273, 286, 296, 332, 338, 366, 390, 433, 443, 481, 501, 521, 545, 554, 622, 720, 740, 750, 793, 814, 838, 895, 918, 944, 949, 955, 957, 970, 975, 996, 1017, 1042, 1052, 1063, 1093, 1113, 1133, 1152, 1176, 1202, 1226, 1236, 1258, 1263, 1278, 1284, 1312, 1324, 1337, 1348, 1358, 1366, 1380, 1390, 1403, 1404, 1410, 1432, 1438, 1476, 1486, 1490, 1492, 1492, 1498, 1500, 1506, 1516, 1518, 1528, 3009, 3016, 3026, 3028, 3029, 3034, 3041, 3046, 3059, 3063, 3092, 3098, 3100, 3104, 3109, 3112, 3114, 3117, 3126, 3128, 3144
Zero-point energy: 833.7 kJ/mol
Entropy at 298.15 K (vibrations below 60 cm^-1 counted as 60): 556.1 J/(mol K)
Rotational constants (GHz): 0.701, 0.321, 0.253

37
CS[C@H]1CC[C@H](C(C)(C)C)C[C@H]1C(F)(F)F
C -3.8292 1.9793 1.8876
S -3.3756 1.9561 0.1451
C -1.7246 1.2100 0.3100
C -1.7555 -0.2694 0.6775
C -0.3444 -0.8011 0.9241
C 0.5723 -0.5835 -0.2814
C 2.0020 -1.1548 -0.0940
C 2.7622 -0.4759 1.0458
C 2.8001 -0.9822 -1.3888
C 1.9169 -2.6546 0.1993
C 0.5714 0.9057 -0.6438
C -0.8248 1.4929 -0.9013
C -1.3781 1.0660 -2.2506
F -0.4714 1.2780 -3.2180
F -1.7189 -0.2282 -2.3240
F -2.4635 1.7708 -2.5856
H -4.7715 2.5175 1.9567
H -3.9709 0.9766 2.2832
H -3.0784 2.5076 2.4729
H -1.2496 1.7509 1.1353
H -2.3544 -0.4015 1.5792
H -2.2447 -0.8344 -0.1149
H 0.0762 -0.2913 1.7968
H -0.4058 -1.8595 1.1739
H 0.1427 -1.1372 -1.1227
H 3.7533 -0.9218 1.1417
H 2.2537 -0.5994 2.0019
H 2.9004 0.5900 0.8648
H 3.0159 0.0636 -1.6030
H 2.2589 -1.3992 -2.2402
H 3.7553 -1.5025 -1.3093
H 1.4647 -2.8576 1.1690
H 2.9172 -3.0892 0.2060
H 1.3319 -3.1690 -0.5654
H 0.9967 1.4727 0.1877
H 1.1977 1.0985 -1.5116
H -0.7284 2.5761 -1.0038

**CS[C@H]1CC[C@H](C(C)(C)C)C[C@@H]1C(F)(F)F, C12H21F3S**

Vibrational wavenumbers, cm⁻¹: 23, 47, 55, 97, 102, 126, 158, 162, 198, 217, 224, 243, 252, 264, 272, 277, 298, 326, 346, 387, 401, 423, 439, 453, 482, 503, 536, 564, 600, 696, 738, 766, 785, 816, 858, 888, 925, 948, 950, 958, 964, 978, 987, 1000, 1021, 1042, 1048, 1074, 1110, 1110, 1126, 1149, 1169, 1201, 1213, 1244, 1257, 1267, 1279, 1290, 1298, 1322, 1334, 1346, 1356, 1362, 1382, 1386, 1401, 1402, 1405, 1418, 1432, 1477, 1486, 1491, 1492, 1494, 1495, 1498, 1507, 1515, 1518, 1528, 2976, 3018, 3026, 3028, 3029, 3033, 3039, 3044, 3053, 3059, 3095, 3096, 3097, 3101, 3105, 3111, 3115, 3117, 3132, 3139, 3166
Zero-point energy: 832.9 kJ/mol
Entropy at 298.15 K (vibrations below 60 cm^-1 counted as 60): 557.3 J/(mol K)
Rotational constants (GHz): 0.758, 0.293, 0.237

37
CS[C@H]1CC[C@H](C(C)(C)C)C[C@@H]1C(F)(F)F
C -4.3677 0.8431 1.7594
S -3.2239 -0.5286 1.9989
C -1.7342 0.0552 1.1333
C -0.5394 -0.4423 1.9478
C 0.8003 -0.0157 1.3622
C 0.9479 -0.4915 -0.0801
C 2.3270 -0.1873 -0.7168
C 2.4160 -0.8488 -2.0943
C 2.5755 1.3130 -0.8720
C 3.4340 -0.7831 0.1558
C -0.2266 0.0551 -0.8892
C -1.5793 -0.4035 -0.3256
C -2.6833 0.0923 -1.2390
F -2.8601 1.4207 -1.1302
F -3.8654 -0.4813 -0.9995
F -2.4053 -0.1545 -2.5282
H -3.9178 1.7743 2.0973
H -5.2305 0.6248 2.3845
H -4.6899 0.9336 0.7275
H -1.7535 1.1476 1.1593
H -0.6446 -0.0778 2.9688
H -0.5830 -1.5352 1.9983
H 0.8760 1.0751 1.3981
H 1.5974 -0.4130 1.9891
H 0.8581 -1.5867 -0.0708
H 1.7216 -0.4080 -2.8078
H 3.4211 -0.7302 -2.5005
H 2.2044 -1.9176 -2.0270
H 2.5302 1.8303 0.0864
H 3.5693 1.4803 -1.2897
H 1.8541 1.7753 -1.5456
H 4.3940 -0.7074 -0.3559
H 3.2447 -1.8388 0.3605
H 3.5281 -0.2632 1.1079
H -0.2009 1.1483 -0.8792
H -0.1575 -0.2597 -1.9270
H -1.6367 -1.4950 -0.3568

**CS[C@H]1CC[C@@H](C(C)(C)C)C[C@H]1C(F)(F)F, C12H21F3S**

Vibrational wavenumbers, cm⁻¹: 28, 51, 66, 90, 113, 119, 162, 173, 190, 214, 226, 252, 254, 273, 279, 290, 301, 334, 350, 372, 394, 418, 454, 482, 509, 519, 529, 586, 628, 701, 730, 746, 782, 806, 853, 909, 920, 947, 948, 951, 959, 971, 980, 994, 1010, 1038, 1048, 1082, 1102, 1106, 1139, 1144, 1174, 1196, 1201, 1248, 1249, 1264, 1283, 1300, 1313, 1322, 1337, 1345, 1356, 1366, 1382, 1387, 1401, 1402, 1406, 1425, 1432, 1478, 1486, 1488, 1492, 1494, 1494, 1497, 1506, 1515, 1518, 1528, 2970, 3017, 3024, 3024, 3027, 3033, 3038, 3052, 3059, 3074, 3096, 3096, 3097, 3100, 3103, 3109, 3116, 3117, 3121, 3139, 3162
Zero-point energy: 833.7 kJ/mol
Entropy at 298.15 K (vibrations below 60 cm^-1 counted as 60): 553.9 J/(mol K)
Rotational constants (GHz): 0.699, 0.322, 0.265

37
CS[C@H]1CC[C@@H](C(C)(C)C)C[C@H]1C(F)(F)F
C -3.7746 -0.8789 -2.0700
S -2.4456 -1.2623 -0.9142
C -2.1274 0.3789 -0.1856
C -1.7529 0.1896 1.2844
C -0.4088 -0.5146 1.4469
C 0.7183 0.2538 0.7517
C 2.1204 -0.3784 0.9383
C 3.1869 0.5669 0.3809
C 2.4036 -0.5693 2.4301
C 2.2427 -1.7314 0.2369
C 0.3492 0.4766 -0.7182
C -0.9974 1.1851 -0.8407
C -1.2646 1.6034 -2.2674
F -2.4965 2.1208 -2.4117
F -0.4006 2.5560 -2.6510
F -1.1533 0.6073 -3.1518
H -3.4292 -0.2665 -2.8965
H -4.1214 -1.8347 -2.4563
H -4.5972 -0.3878 -1.5545
H -3.0644 0.9317 -0.2563
H -2.5394 -0.3722 1.7865
H -1.6991 1.1771 1.7536
H -0.4803 -1.5248 1.0343
H -0.1978 -0.6208 2.5100
H 0.7702 1.2438 1.2271
H 3.1118 1.5531 0.8432
H 4.1819 0.1729 0.5916
H 3.1057 0.6888 -0.6983
H 2.2297 0.3562 2.9831
H 1.7817 -1.3495 2.8666
H 3.4448 -0.8579 2.5777
H 2.1393 -1.6384 -0.8438
H 3.2248 -2.1620 0.4379
H 1.4934 -2.4394 0.5911
H 0.2801 -0.4808 -1.2372
H 1.1102 1.0722 -1.2202
H -0.9443 2.1355 -0.2983

**CS[C@H]1CC[C@@H](C(C)(C)C)C[C@@H]1C(F)(F)F, C12H21F3S**

Vibrational wavenumbers, cm⁻¹: 20, 43, 58, 67, 86, 141, 149, 170, 191, 211, 230, 250, 264, 272, 276, 293, 310, 331, 351, 372, 394, 412, 445, 470, 504, 519, 545, 592, 638, 715, 738, 758, 794, 803, 831, 897, 909, 937, 947, 950, 957, 965, 976, 986, 1012, 1038, 1052, 1070, 1085, 1115, 1139, 1156, 1183, 1192, 1211, 1232, 1260, 1270, 1281, 1284, 1320, 1324, 1342, 1357, 1360, 1368, 1387, 1393, 1402, 1404, 1413, 1420, 1431, 1478, 1486, 1488, 1491, 1492, 1495, 1498, 1504, 1515, 1518, 1528, 3014, 3025, 3028, 3033, 3036, 3041, 3050, 3052, 3061, 3068, 3094, 3096, 3099, 3101, 3103, 3109, 3116, 3118, 3122, 3126, 3145
Zero-point energy: 833.8 kJ/mol
Entropy at 298.15 K (vibrations below 60 cm^-1 counted as 60): 558.7 J/(mol K)
Rotational constants (GHz): 0.583, 0.362, 0.273

37
CS[C@H]1CC[C@@H](C(C)(C)C)C[C@@H]1C(F)(F)F
C -0.9639 -0.6470 4.2765
S -0.0105 -1.2167 2.8593
C 0.4407 0.3962 2.1428
C 1.6929 0.2204 1.2864
C 1.4153 -0.5778 0.0172
C 0.3466 0.1035 -0.8403
C 0.0952 -0.5970 -2.2006
C -0.9590 0.1778 -2.9952
C -0.3746 -2.0428 -2.0375
C 1.3878 -0.5912 -3.0204
C -0.9304 0.2566 -0.0068
C -0.7372 0.9671 1.3382
C -0.6507 2.4736 1.2009
F -1.7236 2.9656 0.5662
F -0.6114 3.0650 2.4063
F 0.4261 2.9048 0.5283
H -1.8087 -0.0329 3.9702
H -1.3439 -1.5331 4.7789
H -0.3330 -0.0887 4.9649
H 0.6637 1.0490 2.9876
H 2.4605 -0.2687 1.8861
H 2.0708 1.2071 1.0139
H 2.3455 -0.6858 -0.5391
H 1.0847 -1.5849 0.2865
H 0.7160 1.1050 -1.0881
H -0.6957 1.2350 -3.0673
H -1.9483 0.1028 -2.5461
H -1.0293 -0.2213 -4.0077
H -0.5449 -2.4855 -3.0200
H -1.3106 -2.1067 -1.4827
H 0.3682 -2.6541 -1.5254
H 1.7784 0.4227 -3.1256
H 2.1618 -1.2106 -2.5701
H 1.1957 -0.9826 -4.0202
H -1.3193 -0.7363 0.2260
H -1.7039 0.7808 -0.5645
H -1.6511 0.8309 1.9213

**C#C[C@H]1C[C@](C)(N)[C@H]1NO[Si](C)(C)CBr, C10H19BrN2OSi**

Vibrational wavenumbers, cm⁻¹: 24, 30, 43, 67, 84, 94, 110, 116, 127, 147, 156, 176, 197, 217, 225, 248, 258, 278, 285, 301, 344, 377, 400, 416, 464, 551, 583, 593, 639, 649, 650, 662, 698, 706, 745, 764, 774, 802, 810, 838, 863, 865, 882, 904, 922, 926, 967, 991, 1056, 1065, 1074, 1089, 1143, 1150, 1170, 1208, 1234, 1245, 1282, 1288, 1294, 1309, 1326, 1355, 1361, 1411, 1437, 1458, 1460, 1466, 1470, 1474, 1484, 1502, 1514, 1646, 2166, 3027, 3034, 3036, 3077, 3088, 3090, 3102, 3104, 3117, 3118, 3120, 3125, 3126, 3146, 3160, 3460, 3471, 3474, 3556
Zero-point energy: 732.9 kJ/mol
Entropy at 298.15 K (vibrations below 60 cm^-1 counted as 60): 604.7 J/(mol K)
Rotational constants (GHz): 0.778, 0.181, 0.162

34
C#C[C@H]1C[C@](C)(N)[C@H]1NO[Si](C)(C)CBr
C 2.9009 -2.7289 0.8555
C 1.9469 -2.2019 1.3730
C 0.7995 -1.5525 1.9905
C 1.1653 -0.4221 2.9992
C 0.9005 0.6384 1.9041
C 2.1792 1.0936 1.2161
N 0.0336 1.7281 2.3251
C 0.1309 -0.4554 1.1193
N 0.2647 -0.6011 -0.3076
O -0.1503 0.6686 -0.8875
Si -1.4196 0.3404 -1.9236
C -1.8520 1.9911 -2.6448
C -2.8381 -0.4456 -1.0256
C -0.7838 -0.8194 -3.2544
Br -2.1819 -1.0969 -4.5930
H 3.7388 -3.2061 0.4113
H 0.1156 -2.3116 2.3627
H 0.4269 -0.3560 3.7946
H 2.1697 -0.4615 3.4140
H 2.8192 0.2532 0.9447
H 2.7458 1.7333 1.8945
H 1.9421 1.6608 0.3159
H 0.5358 2.3494 2.9496
H -0.2180 2.2792 1.5115
H -0.9274 -0.3817 1.3656
H 1.2530 -0.6547 -0.5385
H -2.6647 1.8967 -3.3647
H -0.9961 2.4316 -3.1564
H -2.1704 2.6800 -1.8619
H -3.6500 -0.6719 -1.7171
H -2.5267 -1.3766 -0.5520
H -3.2253 0.2215 -0.2545
H 0.0698 -0.4178 -3.7950
H -0.5340 -1.8043 -2.8708